## Enthalpies of isomers of C7H9ClN2, computed (gas phase, 298.15 K, ±1.9 kJ/mol)

| isomer | relative enthalpy (kJ/mol) |
| --- | --- |
| NCc1cccc(N)c1Cl | 0.0 |
| Nc1cccc(NCCl)c1 | 0.2 |
| N[C@@H](Cl)Cc1ccncc1 | 6.0 |
| CC(C)c1ccnc(Cl)n1 | 7.1 |
| NCNc1cccc(Cl)c1 | 24.2 |
| N#CCCC[C@@H](Cl)CC#N | 45.3 |
| CN(C)c1cccnc1Cl | 76.3 |
| CN(C)c1cncc(Cl)c1 | 76.3 |
| C=CCc1cc(CCl)n[nH]1 | 113.1 |
| C=CCc1cc(CCl)[nH]n1 | 118.0 |
| Clc1cc(C2CCC2)[nH]n1 | 142.2 |
| C=C[C@@H](Cl)N/C=C/CC#N | 154.6 |